Conformers, computed (gas phase, atoms numbered as in the SMILES, hydrogens last, machine-learned potential, ±0.1 kcal/mol):

CN(C[Si](C)(C)C)C1CCCC1

conformer: shape | ΔE (kcal/mol)
- 1: C1-N2-C3-Si4 -91°; N2-C3-Si4-C5 54°; C1-N2-C8-C9 177° | 0.00
- 2: C1-N2-C3-Si4 93°; N2-C3-Si4-C5 65°; C1-N2-C8-C9 -56° | 0.05
- 3: C1-N2-C3-Si4 -91°; N2-C3-Si4-C5 -61°; C1-N2-C8-C9 164° | 0.40
- 4: C1-N2-C3-Si4 96°; N2-C3-Si4-C5 -54°; C1-N2-C8-C9 -164° | 0.52
- 5: C1-N2-C3-Si4 -58°; N2-C3-Si4-C5 -53°; C1-N2-C8-C9 -62° | 2.17

CN(C[Si](C)(C)C)c1ccncc1

- 1: C1-N2-C3-Si4 95°; N2-C3-Si4-C5 61°; C1-N2-C8-C9 177° | 0.00
- 2: C1-N2-C3-Si4 88°; N2-C3-Si4-C5 -43°; C1-N2-C8-C9 3° | 0.34

CN(C[Si](C)(C)C)c1cnnc(NC(=O)NC2CCNCC2)c1

- 1: C1-N2-C3-Si4 89°; N2-C3-Si4-C5 -61°; C1-N2-C8-C9 -180°; N11-C12-N13-C14 2°; C12-N13-C14-O15 177°; N16 on C17 equatorial; hydrogen bond N16-H···N11 1.90 Å | 0.00
- 2: C1-N2-C3-Si4 -94°; N2-C3-Si4-C5 177°; C1-N2-C8-C9 -178°; N11-C12-N13-C14 178°; C12-N13-C14-O15 1°; hydrogen bond N16-H···N20 2.28 Å | 6.29
- 3: C1-N2-C3-Si4 97°; N2-C3-Si4-C5 -60°; C1-N2-C8-C9 -2°; N11-C12-N13-C14 -173°; C12-N13-C14-O15 -2° | 7.44
- 4: C1-N2-C3-Si4 94°; N2-C3-Si4-C5 -56°; C1-N2-C8-C9 -3°; N11-C12-N13-C14 1°; C12-N13-C14-O15 -180°; hydrogen bond N16-H···N11 1.89 Å | 7.60
- 5: C1-N2-C3-Si4 -89°; N2-C3-Si4-C5 58°; C1-N2-C8-C9 179°; N11-C12-N13-C14 1°; C12-N13-C14-O15 178°; hydrogen bond N16-H···N11 1.89 Å | 7.99

CN(C[Si](C)(C)C)c1ncnnc1Cl

- 1: C1-N2-C3-Si4 86°; N2-C3-Si4-C5 120°; C1-N2-C8-N9 -155° | 0.00
- 2: C1-N2-C3-Si4 99°; N2-C3-Si4-C5 -56°; C1-N2-C8-N9 159° | 0.61
- 3: C1-N2-C3-Si4 88°; N2-C3-Si4-C5 -56°; C1-N2-C8-N9 -7° | 0.71
- 4: C1-N2-C3-Si4 144°; N2-C3-Si4-C5 -11°; C1-N2-C8-N9 145° | 0.95
- 5: C1-N2-C3-Si4 81°; N2-C3-Si4-C5 161°; C1-N2-C8-N9 3° | 1.09

CN(C[Si](C)(C)[C@@H]1CCCCN1)[C@@H]1CCC[C@H]2OCCC[C@H]12

- 1: C1-N2-C3-Si4 -69°; N2-C3-Si4-C5 -166°; C3-Si4-C7-C8 -179°; C1-N2-C13-C14 -165°; hydrogen bond N12-H···N2 2.20 Å | 0.00
- 2: C1-N2-C3-Si4 -70°; N2-C3-Si4-C5 -164°; C3-Si4-C7-C8 164°; C1-N2-C13-C14 -169° | 2.69
- 3: C1-N2-C3-Si4 79°; N2-C3-Si4-C5 123°; C3-Si4-C7-C8 56°; C1-N2-C13-C14 -48° | 2.90
- 4: C1-N2-C3-Si4 163°; N2-C3-Si4-C5 -155°; C3-Si4-C7-C8 -59°; C1-N2-C13-C14 35° | 3.46
- 5: C1-N2-C3-Si4 73°; N2-C3-Si4-C5 26°; C3-Si4-C7-C8 180°; C1-N2-C13-C14 -44° | 4.32

CN(C[Si](C)(C)[C@@H]1CCCCN1)[C@H]1CCC[C@@H]2OCCC[C@@H]21

- 1: C1-N2-C3-Si4 -84°; N2-C3-Si4-C5 -173°; C3-Si4-C7-C8 -61°; C1-N2-C13-C14 46°; Si4 on C7 equatorial; N2 on C13 axial; O18 on C17 equatorial; C21 on C22 axial; C16 on C17 axial; C13 on C22 equatorial | 0.00
- 2: C1-N2-C3-Si4 -97°; N2-C3-Si4-C5 46°; C3-Si4-C7-C8 -49°; C1-N2-C13-C14 42°; Si4 on C7 equatorial; N2 on C13 axial; O18 on C17 equatorial; C21 on C22 axial; C16 on C17 axial; C13 on C22 equatorial | 1.31
- 3: C1-N2-C3-Si4 -80°; N2-C3-Si4-C5 86°; C3-Si4-C7-C8 71°; C1-N2-C13-C14 44°; Si4 on C7 equatorial; N2 on C13 axial; O18 on C17 equatorial; C21 on C22 axial; C16 on C17 axial; C13 on C22 equatorial | 1.48
- 4: C1-N2-C3-Si4 -60°; N2-C3-Si4-C5 -34°; C3-Si4-C7-C8 -170°; C1-N2-C13-C14 69°; Si4 on C7 equatorial; N2 on C13 axial; O18 on C17 equatorial; C21 on C22 axial; C16 on C17 axial; C13 on C22 equatorial | 2.24
- 5: C1-N2-C3-Si4 91°; N2-C3-Si4-C5 68°; C3-Si4-C7-C8 -41°; C1-N2-C13-C14 75° | 3.05